## Conformers, computed (gas phase, atoms numbered as in the SMILES, hydrogens last, from a machine-learned potential, ±0.4 kJ/mol)

### F/C(=C\Cl)C1CC1

conformer: shape | ΔE (kJ/mol)
1: F1-C2-C5-C6 -153° | 0.0
2: F1-C2-C5-C6 144° | 9.0

13
F/C(=C\Cl)C1CC1 conformer 1, 0.0 kJ/mol
F 2.2101 -0.5099 0.4613
C 0.8733 -0.6106 0.5116
C 0.2848 -1.0654 1.6141
Cl 1.1592 -1.5119 3.0206
C 0.2069 -0.1804 -0.7240
C -1.1946 0.3548 -0.6897
C -0.0491 1.2912 -0.9374
H -0.7835 -1.1798 1.6678
H 0.4952 -0.7435 -1.6015
H -1.6903 0.4185 0.2661
H -1.8349 0.1015 -1.5196
H 0.2320 1.9561 -0.1355
H 0.0909 1.6795 -1.9336

13
F/C(=C\Cl)C1CC1 conformer 2, 9.0 kJ/mol
F -2.2391 0.6897 -0.7744
C -1.0880 0.5668 -0.1002
C -0.8537 1.3448 0.9532
Cl -1.9696 2.5224 1.5097
C -0.2013 -0.4698 -0.6612
C 1.2944 -0.2751 -0.6750
C 0.6868 -1.2912 0.2386
H 0.0627 1.2656 1.5134
H -0.6398 -0.9716 -1.5100
H 1.8333 -0.6221 -1.5425
H 1.6620 0.6423 -0.2406
H 0.6452 -1.0665 1.2936
H 0.8072 -2.3352 -0.0044

### CC(=O)O/C=C/Cl

1: C1-C2-O4-C5 -180°; C2-O4-C5-C6 179° | 0.0
2: C1-C2-O4-C5 -180°; C2-O4-C5-C6 0° | 9.0
3: C1-C2-O4-C5 3°; C2-O4-C5-C6 -139° | 27.4

12
CC(=O)O/C=C/Cl conformer 1, 0.0 kJ/mol
C 1.1625 1.8341 -0.5747
C 0.6439 0.8059 0.3792
O 0.8499 0.7579 1.5582
O -0.1258 -0.1051 -0.2886
C -0.6775 -1.1152 0.4662
C -1.4404 -2.0118 -0.1456
Cl -2.1593 -3.3048 0.7296
H 1.7812 2.5421 -0.0363
H 1.7388 1.3481 -1.3588
H 0.3271 2.3463 -1.0470
H -0.4477 -1.1096 1.5195
H -1.6528 -1.9879 -1.2019

12
CC(=O)O/C=C/Cl conformer 2, 9.0 kJ/mol
C 1.3664 0.2532 1.7342
C 0.7578 0.0861 0.3761
O 1.3549 0.0186 -0.6609
O -0.5960 0.0181 0.4859
C -1.4167 -0.1440 -0.6087
C -1.0854 -0.2520 -1.8937
Cl -2.3563 -0.4510 -3.0472
H 0.9738 1.1517 2.2047
H 1.0974 -0.5938 2.3615
H 2.4433 0.3198 1.6359
H -2.4464 -0.1779 -0.2904
H -0.0927 -0.2286 -2.2974

12
CC(=O)O/C=C/Cl conformer 3, 27.4 kJ/mol
C 0.4439 1.6418 0.2114
C -0.5297 0.8903 1.0739
O -1.1916 1.3782 1.9390
O -0.6681 -0.4547 0.8366
C 0.1161 -1.0686 -0.1103
C -0.4347 -1.9692 -0.9153
Cl 0.5160 -2.8500 -2.0430
H 1.4652 1.3498 0.4531
H 0.2761 1.4332 -0.8432
H 0.3203 2.6995 0.4113
H 1.1724 -0.8431 -0.1163
H -1.4857 -2.2073 -0.8970

### CC(=O)O/C=C\Cl

1: C1-C2-O4-C5 -180°; C2-O4-C5-C6 180° | 0.0
2: C1-C2-O4-C5 8°; C2-O4-C5-C6 -114° | 32.0

12
CC(=O)O/C=C\Cl conformer 1, 0.0 kJ/mol
C -1.6684 1.3795 0.3799
C -0.4489 0.6178 0.7882
O 0.0658 0.6161 1.8698
O 0.0230 -0.1067 -0.2722
C 1.1398 -0.8658 -0.0489
C 1.6647 -1.6052 -1.0190
Cl 1.0133 -1.6813 -2.6049
H -2.4309 0.6847 0.0350
H -2.0340 1.9531 1.2233
H -1.4242 2.0388 -0.4501
H 1.5576 -0.8271 0.9446
H 2.5421 -2.2040 -0.8457

12
CC(=O)O/C=C\Cl conformer 2, 32.0 kJ/mol
C 0.0867 -1.4773 0.6052
C 0.9202 -0.3233 1.0812
O 1.8478 -0.4036 1.8269
O 0.5873 0.9150 0.5856
C -0.5544 1.0684 -0.1570
C -0.5265 1.3902 -1.4456
Cl 0.9256 1.5201 -2.3436
H 0.0938 -1.5224 -0.4824
H 0.4959 -2.3894 1.0229
H -0.9480 -1.3609 0.9243
H -1.4943 0.9957 0.3734
H -1.4343 1.5876 -1.9909

### CC(=O)O[C@H](CO)Cc1ccccc1

1: C1-C2-O4-C5 -180°; C2-O4-C5-C6 -156°; O4-C5-C6-O7 -62°; C5-C6-O7-H21 60°; O4-C5-C8-C9 -175° | 0.0
2: C1-C2-O4-C5 -179°; C2-O4-C5-C6 -87°; O4-C5-C6-O7 -63°; C5-C6-O7-H21 59°; O4-C5-C8-C9 -177° | 3.6
3: C1-C2-O4-C5 -172°; C2-O4-C5-C6 -78°; O4-C5-C6-O7 89°; C5-C6-O7-H21 -39°; O4-C5-C8-C9 -59°; hydrogen bond O7-H···O3 1.92 Å | 3.9
4: C1-C2-O4-C5 -178°; C2-O4-C5-C6 -90°; O4-C5-C6-O7 54°; C5-C6-O7-H21 36°; O4-C5-C8-C9 -175°; hydrogen bond O7-H···O3 2.16 Å | 5.6
5: C1-C2-O4-C5 -179°; C2-O4-C5-C6 -155°; O4-C5-C6-O7 -70°; C5-C6-O7-H21 173°; O4-C5-C8-C9 -175° | 7.5

### CP(C)C[C@H](F)c1ccc(N)cc1

1: C1-P2-C4-C5 -90°; P2-C4-C5-F6 -175°; C4-C5-C7-C8 -106°; C9-C10-N11-H25 -156° | 0.0
2: C1-P2-C4-C5 -173°; P2-C4-C5-F6 -61°; C4-C5-C7-C8 -99°; C9-C10-N11-H25 -156° | 4.8
3: C1-P2-C4-C5 92°; P2-C4-C5-F6 69°; C4-C5-C7-C8 94°; C9-C10-N11-H25 27° | 6.6
4: C1-P2-C4-C5 76°; P2-C4-C5-F6 -174°; C4-C5-C7-C8 66°; C9-C10-N11-H25 -156° | 7.6
5: C1-P2-C4-C5 37°; P2-C4-C5-F6 -172°; C4-C5-C7-C8 56°; C9-C10-N11-H25 26° | 9.1

### CCOc1cccc(CC[C@H]2C[C@H]3COCC[C@]3(CNO)CN2)c1

1: C1-C2-O3-C4 -179°; C2-O3-C4-C5 2°; C7-C8-C9-C10 59°; C8-C9-C10-C11 67°; C9-C10-C11-C12 -72°; C10 on C11 equatorial; C14 on C13 equatorial; C17 on C18 equatorial; C19 on C18 axial; C12 on C13 equatorial; C19 on C18 axial; C22 on C18 equatorial; hydrogen bond N20-H···N23 2.16 Å | 0.0
2: C1-C2-O3-C4 -179°; C2-O3-C4-C5 178°; C7-C8-C9-C10 -71°; C8-C9-C10-C11 -62°; C9-C10-C11-C12 85°; C10 on C11 equatorial; C14 on C13 equatorial; C17 on C18 equatorial; C19 on C18 axial; C12 on C13 equatorial; C19 on C18 axial; C22 on C18 equatorial; hydrogen bond N20-H···N23 2.17 Å | 10.6
3: C1-C2-O3-C4 79°; C2-O3-C4-C5 -178°; C7-C8-C9-C10 -109°; C8-C9-C10-C11 175°; C9-C10-C11-C12 59°; C10 on C11 equatorial; C14 on C13 equatorial; C17 on C18 equatorial; C19 on C18 axial; C12 on C13 equatorial; C19 on C18 axial; C22 on C18 equatorial; hydrogen bond N20-H···N23 2.17 Å | 13.3
4: C1-C2-O3-C4 77°; C2-O3-C4-C5 5°; C7-C8-C9-C10 106°; C8-C9-C10-C11 -56°; C9-C10-C11-C12 178°; C10 on C11 equatorial; C14 on C13 equatorial; C17 on C18 equatorial; C19 on C18 axial; C12 on C13 equatorial; C19 on C18 axial; C22 on C18 equatorial | 13.6
5: C1-C2-O3-C4 -79°; C2-O3-C4-C5 176°; C7-C8-C9-C10 94°; C8-C9-C10-C11 -173°; C9-C10-C11-C12 -60°; C10 on C11 equatorial; C14 on C13 equatorial; C17 on C18 equatorial; C19 on C18 axial; C12 on C13 equatorial; C19 on C18 axial; C22 on C18 equatorial; hydrogen bond N20-H···N23 2.17 Å | 14.2